## Acidities of CC(C)C1CCCC(CN)C1 (calculated, gas phase, 298.15 K, from a machine-learned potential, ±2 kJ/mol)

{"ion_formed": "CC(C)C1CCCC(C[NH-])C1", "atom": "N", "deprotonation_enthalpy_kj_per_mol": 1651}